## Computed bond lengths and angles (gas phase, atoms numbered as in the SMILES, hydrogens last)

### NCO[C@@]1(O)C[C@@](Br)(C(F)(F)F)c2onc(Br)c2[C@@H]1N

| bond | length (Å) |
| --- | --- |
| N1-C2 | 1.425 |
| C2-O3 | 1.441 |
| O3-C4 | 1.412 |
| C4-O5 | 1.392 |
| C4-C6 | 1.527 |
| C6-C7 | 1.536 |
| C7-Br8 | 1.952 |
| C7-C9 | 1.537 |
| C9-F10 | 1.323 |
| C9-F11 | 1.340 |
| C9-F12 | 1.332 |
| C7-C13 | 1.483 |
| C13:O14 | 1.340 |
| O14:N15 | 1.392 |
| N15:C16 | 1.307 |
| C16-Br17 | 1.861 |
| C16:C18 | 1.422 |
| C18-C19 | 1.492 |
| C19-N20 | 1.460 |
| C19-C4 | 1.543 |
| C18:C13 | 1.355 |

| angle | value (degrees) |
| --- | --- |
| N1-C2-O3 | 115.4 |
| C2-O3-C4 | 115.7 |
| O3-C4-O5 | 112.5 |
| O3-C4-C6 | 109.7 |
| O3-C4-C19 | 104.0 |
| O5-C4-C6 | 109.0 |
| O5-C4-C19 | 109.6 |
| C6-C4-C19 | 112.2 |
| C4-C6-C7 | 114.7 |
| C6-C7-Br8 | 111.8 |
| C6-C7-C9 | 108.8 |
| C6-C7-C13 | 108.6 |
| Br8-C7-C9 | 106.9 |
| Br8-C7-C13 | 109.8 |

### NCO[C@@]1(O)C[C@](Br)(C(F)(F)F)c2onc(Br)c2[C@@H]1N

| bond | length (Å) |
| --- | --- |
| N1-C2 | 1.420 |
| C2-O3 | 1.444 |
| O3-C4 | 1.393 |
| C4-O5 | 1.399 |
| C4-C6 | 1.541 |
| C6-C7 | 1.537 |
| C7-Br8 | 1.957 |
| C7-C9 | 1.536 |
| C9-F10 | 1.330 |
| C9-F11 | 1.324 |
| C9-F12 | 1.342 |
| C7-C13 | 1.483 |
| C13:O14 | 1.342 |
| O14:N15 | 1.397 |
| N15:C16 | 1.306 |
| C16-Br17 | 1.857 |
| C16:C18 | 1.419 |
| C18-C19 | 1.488 |
| C19-N20 | 1.465 |
| C19-C4 | 1.544 |
| C18:C13 | 1.353 |

| angle | value (degrees) |
| --- | --- |
| N1-C2-O3 | 110.1 |
| C2-O3-C4 | 116.1 |
| O3-C4-O5 | 110.6 |
| O3-C4-C6 | 112.7 |
| O3-C4-C19 | 104.8 |
| O5-C4-C6 | 107.9 |
| O5-C4-C19 | 109.5 |
| C6-C4-C19 | 111.3 |
| C4-C6-C7 | 115.4 |
| C6-C7-Br8 | 111.6 |
| C6-C7-C9 | 109.3 |
| C6-C7-C13 | 108.8 |
| Br8-C7-C9 | 106.6 |
| Br8-C7-C13 | 109.5 |

### NCO[C@@]1(O)C[C@](Br)(C(F)(F)F)c2onc(Br)c2[C@H]1N

| bond | length (Å) |
| --- | --- |
| N1-C2 | 1.420 |
| C2-O3 | 1.443 |
| O3-C4 | 1.407 |
| C4-O5 | 1.395 |
| C4-C6 | 1.529 |
| C6-C7 | 1.538 |
| C7-Br8 | 1.959 |
| C7-C9 | 1.537 |
| C9-F10 | 1.324 |
| C9-F11 | 1.331 |
| C9-F12 | 1.339 |
| C7-C13 | 1.484 |
| C13:O14 | 1.341 |
| O14:N15 | 1.393 |
| N15:C16 | 1.308 |
| C16-Br17 | 1.861 |
| C16:C18 | 1.420 |
| C18-C19 | 1.499 |
| C19-N20 | 1.451 |
| C19-C4 | 1.538 |
| C18:C13 | 1.355 |

| angle | value (degrees) |
| --- | --- |
| N1-C2-O3 | 110.4 |
| C2-O3-C4 | 116.0 |
| O3-C4-O5 | 112.2 |
| O3-C4-C6 | 112.8 |
| O3-C4-C19 | 104.8 |
| O5-C4-C6 | 106.7 |
| O5-C4-C19 | 109.4 |
| C6-C4-C19 | 111.0 |
| C4-C6-C7 | 114.1 |
| C6-C7-Br8 | 111.7 |
| C6-C7-C9 | 108.9 |
| C6-C7-C13 | 109.4 |
| Br8-C7-C9 | 106.3 |
| Br8-C7-C13 | 109.6 |

### CS(=O)(=O)C[C@@H](c1cncnc1)c1cc(N)cc(Cl)c1

| bond | length (Å) |
| --- | --- |
| C1-S2 | 1.766 |
| S2=O3 | 1.433 |
| S2=O4 | 1.436 |
| S2-C5 | 1.789 |
| C5-C6 | 1.529 |
| C6-C7 | 1.512 |
| C7:C8 | 1.394 |
| C8:N9 | 1.330 |
| N9:C10 | 1.335 |
| C10:N11 | 1.329 |
| N11:C12 | 1.336 |
| C6-C13 | 1.517 |
| C13:C14 | 1.388 |
| C14:C15 | 1.399 |
| C15-N16 | 1.387 |
| C15:C17 | 1.396 |
| C17:C18 | 1.387 |
| C18-Cl19 | 1.731 |
| C18:C20 | 1.386 |
| C12:C7 | 1.388 |
| C20:C13 | 1.395 |

| angle | value (degrees) |
| --- | --- |
| C1-S2-O3 | 107.4 |
| C1-S2-O4 | 108.4 |
| C1-S2-C5 | 105.8 |
| O3-S2-O4 | 120.1 |
| O3-S2-C5 | 106.4 |
| O4-S2-C5 | 107.9 |
| S2-C5-C6 | 114.2 |
| C5-C6-C7 | 111.8 |
| C5-C6-C13 | 112.0 |
| C7-C6-C13 | 111.0 |
| C6-C7-C8 | 119.9 |
| C6-C7-C12 | 124.8 |
| C8-C7-C12 | 115.4 |
| C7-C8-N9 | 123.2 |

### c1ccc([C@@H]2CN(C3CC3)CCO2)cc1

| bond | length (Å) |
| --- | --- |
| C1:C2 | 1.391 |
| C2:C3 | 1.390 |
| C3:C4 | 1.394 |
| C4-C5 | 1.501 |
| C5-C6 | 1.524 |
| C6-N7 | 1.456 |
| N7-C8 | 1.432 |
| C8-C9 | 1.496 |
| C9-C10 | 1.508 |
| N7-C11 | 1.456 |
| C11-C12 | 1.513 |
| C12-O13 | 1.417 |
| C4:C14 | 1.393 |
| C14:C15 | 1.390 |
| C15:C1 | 1.390 |
| O13-C5 | 1.419 |
| C10-C8 | 1.496 |

| angle | value (degrees) |
| --- | --- |
| C2-C1-C15 | 119.7 |
| C1-C2-C3 | 120.3 |
| C2-C3-C4 | 120.2 |
| C3-C4-C5 | 120.8 |
| C3-C4-C14 | 119.3 |
| C5-C4-C14 | 119.9 |
| C4-C5-C6 | 110.9 |
| C4-C5-O13 | 109.0 |
| C6-C5-O13 | 110.0 |
| C5-C6-N7 | 110.2 |
| C6-N7-C8 | 111.3 |
| C6-N7-C11 | 109.6 |
| C8-N7-C11 | 111.4 |
| N7-C8-C9 | 117.4 |

### CCO[C@@H]1CCO[C@@H]1OCc1cc(Cl)cc2ncc(N)c(CC)c12

| bond | length (Å) |
| --- | --- |
| C1-C2 | 1.517 |
| C2-O3 | 1.420 |
| O3-C4 | 1.399 |
| C4-C5 | 1.525 |
| C5-C6 | 1.529 |
| C6-O7 | 1.443 |
| O7-C8 | 1.400 |
| C8-O9 | 1.401 |
| O9-C10 | 1.427 |
| C10-C11 | 1.510 |
| C11:C12 | 1.378 |
| C12:C13 | 1.404 |
| C13-Cl14 | 1.730 |
| C13:C15 | 1.362 |
| C15:C16 | 1.414 |
| C16:N17 | 1.363 |
| N17:C18 | 1.303 |
| C18:C19 | 1.413 |
| C19-N20 | 1.397 |
| C19:C21 | 1.386 |
| C21-C22 | 1.507 |
| C22-C23 | 1.531 |
| C21:C24 | 1.434 |
| C8-C4 | 1.532 |
| C24:C11 | 1.440 |
| C24:C16 | 1.428 |

| angle | value (degrees) |
| --- | --- |
| C1-C2-O3 | 113.9 |
| C2-O3-C4 | 115.1 |
| O3-C4-C5 | 110.1 |
| O3-C4-C8 | 117.4 |
| C5-C4-C8 | 100.9 |
| C4-C5-C6 | 103.5 |
| C5-C6-O7 | 106.5 |
| C6-O7-C8 | 108.3 |
| O7-C8-O9 | 112.4 |
| O7-C8-C4 | 103.8 |
| O9-C8-C4 | 107.5 |
| C8-O9-C10 | 113.7 |
| O9-C10-C11 | 113.2 |
| C10-C11-C12 | 114.5 |